## Enthalpies of homolysis, calculated (isolated molecules, 298.15 K, some bonds left out, ±2 kJ/mol)

### CSc1ccc(C(C)C)nn1

| bond | radicals formed | enthalpy of homolysis (kJ/mol) |
| --- | --- | --- |
| C-S | [CH3] (methyl radical) + CC(C)c1ccc([S])nn1 | 310.5 |
| C-C | C[CH]c1ccc(SC)nn1 + [CH3] (methyl radical) | 321.4 |
| C-S | C[S] + CC(C)c1cc[c]nn1 | 358.2 |
| C-H | CSc1ccc([C](C)C)nn1 + [H] (hydrogen atom) | 360.4 |
| C-H | [CH2]Sc1ccc(C(C)C)nn1 + [H] (hydrogen atom) | 398.2 |
| C-C | CSc1cc[c]nn1 + C[CH]C (isopropyl radical) | 416.0 |
| C-H | [CH2]C(C)c1ccc(SC)nn1 + [H] (hydrogen atom) | 424.7 |
| C-H | CSc1c[c]c(C(C)C)nn1 + [H] (hydrogen atom) | 462.4 |
| C-H | CSc1[c]cc(C(C)C)nn1 + [H] (hydrogen atom) | 465.1 |

### O=C(NCS)NCCO

| bond | radicals formed | enthalpy of homolysis (kJ/mol) |
| --- | --- | --- |
| C-S | [CH2]NC(=O)NCCO + [SH] (sulfanyl radical) | 289.3 |
| C-C | [CH2]NC(=O)NCS + [CH2]O | 342.7 |
| C-N | [NH]C(=O)NCCO + [CH2]S | 359.6 |
| S-H | O=C(NC[S])NCCO + [H] (hydrogen atom) | 368.5 |
| C-H | O=C(N[CH]S)NCCO + [H] (hydrogen atom) | 388.2 |
| C-N | [NH]C(=O)NCS + [CH2]CO | 389.6 |
| C-H | O=C(N[CH]CO)NCS + [H] (hydrogen atom) | 390.0 |
| C-H | O=C(NCS)NC[CH]O + [H] (hydrogen atom) | 395.4 |
| C-N | O=[C]NCCO + [NH]CS | 396.6 |
| C-N | O=[C]NCS + [NH]CCO | 399.1 |
| C-O | [CH2]CNC(=O)NCS + [OH] (hydroxyl radical) | 401.3 |
| N-H | O=C([N]CS)NCCO + [H] (hydrogen atom) | 423.4 |
| O-H | [O]CCNC(=O)NCS + [H] (hydrogen atom) | 438.5 |
| N-H | O=C([N]CCO)NCS + [H] (hydrogen atom) | 443.9 |

### CCC(O)(S)C#N

| bond | radicals formed | enthalpy of homolysis (kJ/mol) |
| --- | --- | --- |
| C-S | CC[C](O)C#N + [SH] (sulfanyl radical) | 252.0 |
| C-C | [CH2]C (ethyl radical) + N#C[C](O)S | 324.3 |
| C-O | CC[C](S)C#N + [OH] (hydroxyl radical) | 336.0 |
| S-H | CCC(O)([S])C#N + [H] (hydrogen atom) | 371.6 |
| C-C | [CH3] (methyl radical) + [CH2]C(O)(S)C#N | 389.7 |
| C-H | C[CH]C(O)(S)C#N + [H] (hydrogen atom) | 415.0 |
| C-H | [CH2]CC(O)(S)C#N + [H] (hydrogen atom) | 428.2 |
| O-H | CCC([O])(S)C#N + [H] (hydrogen atom) | 435.3 |
| C-C | CC[C](O)S + [C]#N | 450.5 |

### CS(=O)(=O)CC=CCS

| bond | radicals formed | enthalpy of homolysis (kJ/mol) |
| --- | --- | --- |
| C-S | C[S](=O)=O + [CH2]C=CCS | 242.8 |
| C-S | [CH2]C=CCS(C)(=O)=O + [SH] (sulfanyl radical) | 251.8 |
| C-S | [CH3] (methyl radical) + O=[S](=O)CC=CCS | 303.0 |
| C-H | CS(=O)(=O)CC=C[CH]S + [H] (hydrogen atom) | 345.0 |
| C-H | CS(=O)(=O)[CH]C=CCS + [H] (hydrogen atom) | 366.0 |
| S-H | CS(=O)(=O)CC=CC[S] + [H] (hydrogen atom) | 366.6 |
| C-C | [CH]=CCS(C)(=O)=O + [CH2]S | 401.3 |
| C-H | [CH2]S(=O)(=O)CC=CCS + [H] (hydrogen atom) | 437.1 |
| C-C | [CH2]S(C)(=O)=O + [CH]=CCS | 440.8 |
| C-H | CS(=O)(=O)CC=[C]CS + [H] (hydrogen atom) | 454.9 |
| C-H | CS(=O)(=O)C[C]=CCS + [H] (hydrogen atom) | 457.2 |

### CN(C)c1cnc(C(F)(F)F)cn1

| bond | radicals formed | enthalpy of homolysis (kJ/mol) |
| --- | --- | --- |
| C-N | [CH3] (methyl radical) + C[N]c1cnc(C(F)(F)F)cn1 | 320.0 |
| C-H | [CH2]N(C)c1cnc(C(F)(F)F)cn1 + [H] (hydrogen atom) | 381.9 |
| C-N | C[N]C + FC(F)(F)c1cn[c]cn1 | 414.5 |
| C-H | CN(C)c1[c]nc(C(F)(F)F)cn1 + [H] (hydrogen atom) | 437.0 |
| C-C | CN(C)c1cn[c]cn1 + F[C](F)F | 446.8 |
| C-H | CN(C)c1cnc(C(F)(F)F)[c]n1 + [H] (hydrogen atom) | 451.2 |
| C-F | CN(C)c1cnc([C](F)F)cn1 + [F] (fluorine atom) | 501.2 |

### c1cc(COC2OCCS2)c2cccnc2c1

| bond | radicals formed | enthalpy of homolysis (kJ/mol) |
| --- | --- | --- |
| C-H | [CH](OC1OCCS1)c1cccc2ncccc12 + [H] (hydrogen atom) | 349.7 |
| C-O | [O]Cc1cccc2ncccc12 + [CH]1OCCS1 | 360.8 |
| C-H | [CH]1COC(OCc2cccc3ncccc23)S1 + [H] (hydrogen atom) | 389.0 |
| C-H | c1cc(CO[C]2OCCS2)c2cccnc2c1 + [H] (hydrogen atom) | 394.2 |
| C-H | [CH]1CSC(OCc2cccc3ncccc23)O1 + [H] (hydrogen atom) | 401.8 |
| C-C | [c]1cccc2ncccc12 + [CH2]OC1OCCS1 | 420.7 |
| C-H | [c]1ccc2c(COC3OCCS3)cccc2n1 + [H] (hydrogen atom) | 441.1 |
| C-H | [c]1ccnc2cccc(COC3OCCS3)c12 + [H] (hydrogen atom) | 466.8 |
| C-H | [c]1cc(COC2OCCS2)c2cccnc2c1 + [H] (hydrogen atom) | 468.8 |
| C-H | [c]1ccc2ncccc2c1COC1OCCS1 + [H] (hydrogen atom) | 470.0 |
| C-H | [c]1cnc2cccc(COC3OCCS3)c2c1 + [H] (hydrogen atom) | 470.7 |
| C-H | [c]1ccc(COC2OCCS2)c2cccnc12 + [H] (hydrogen atom) | 478.1 |

### CC(C)COC(=O)CCC(=O)O

| bond | radicals formed | enthalpy of homolysis (kJ/mol) |
| --- | --- | --- |
| C-C | [CH2]C(=O)OCC(C)C + [CH2]C(=O)O | 351.7 |
| C-C | C[CH]C (isopropyl radical) + [CH2]OC(=O)CCC(=O)O | 372.6 |
| C-C | [CH3] (methyl radical) + C[CH]COC(=O)CCC(=O)O | 372.7 |
| C-O | [CH2]C(C)C + [O]C(=O)CCC(=O)O | 384.0 |
| C-C | [CH2]CC(=O)OCC(C)C + O=[C]O | 394.8 |
| C-C | CC(C)CO[C]=O + [CH2]CC(=O)O | 395.9 |
| C-H | CC(C)COC(=O)[CH]CC(=O)O + [H] (hydrogen atom) | 402.4 |
| C-H | C[C](C)COC(=O)CCC(=O)O + [H] (hydrogen atom) | 405.7 |
| C-H | CC(C)COC(=O)C[CH]C(=O)O + [H] (hydrogen atom) | 406.9 |
| C-H | CC(C)[CH]OC(=O)CCC(=O)O + [H] (hydrogen atom) | 413.7 |
| C-O | CC(C)C[O] + O=[C]CCC(=O)O | 424.5 |
| C-H | [CH2]C(C)COC(=O)CCC(=O)O + [H] (hydrogen atom) | 427.5 |
| C-O | CC(C)COC(=O)CC[C]=O + [OH] (hydroxyl radical) | 461.3 |
| O-H | CC(C)COC(=O)CCC([O])=O + [H] (hydrogen atom) | 462.5 |

### O=CC1CCN(O)CC1

| bond | radicals formed | enthalpy of homolysis (kJ/mol) |
| --- | --- | --- |
| N-O | O=CC1CC[N]CC1 + [OH] (hydroxyl radical) | 267.1 |
| O-H | [O]N1CCC(C=O)CC1 + [H] (hydrogen atom) | 315.6 |
| C-C | [CH]=O (formyl radical) + ON1CC[CH]CC1 | 346.0 |
| C-H | O=C[C]1CCN(O)CC1 + [H] (hydrogen atom) | 364.3 |
| C-H | O=[C]C1CCN(O)CC1 + [H] (hydrogen atom) | 373.7 |
| C-H | O=CC1C[CH]N(O)CC1 + [H] (hydrogen atom) | 398.0 |
| C-H | O=CC1[CH]CN(O)CC1 + [H] (hydrogen atom) | 421.0 |